A molecule relaxed and distorted, computed positions (Å). Atoms in the order of the SMILES, hydrogens last

# CC#C[C@@H](F)COC

Relaxed:
17
positions
C -1.656 1.824 2.909
C -0.770 1.030 2.066
C -0.033 0.363 1.384
C 0.846 -0.435 0.534
F 0.911 -1.735 1.018
C 0.346 -0.471 -0.892
O 1.337 -1.060 -1.691
C 0.897 -1.231 -3.019
H -2.458 2.263 2.321
H -1.106 2.628 3.396
H -2.100 1.199 3.682
H 1.863 -0.042 0.549
H -0.585 -1.047 -0.926
H 0.133 0.553 -1.221
H 1.715 -1.677 -3.575
H 0.027 -1.892 -3.062
H 0.632 -0.271 -3.474

6.776 eV higher:
17
positions
C -1.617 1.821 3.032
C -0.754 0.934 2.134
C -0.063 0.409 1.345
C 0.634 -0.494 0.658
F 0.848 -1.571 1.099
C 0.351 -0.483 -0.724
O 1.404 -1.100 -1.807
C 0.979 -1.108 -2.977
H -2.420 2.251 2.272
H -1.057 2.631 3.546
H -2.106 1.365 3.553
H 1.940 -0.046 0.192
H -0.592 -1.125 -0.922
H 0.225 0.503 -1.127
H 1.635 -1.540 -3.715
H 0.017 -1.901 -3.020
H 0.661 -0.246 -3.382